Computed bonds broken and formed (gas phase, 298.15 K, bond dissociation enthalpies in kJ/mol, ±2 kJ/mol)

C#CC(CCC#N)=NO + methane, C -> C#CC(C)=NO + CCC#N
Broken: C-C in C#CC(CCC#N)=NO 391.1, C-H in methane, C 438.0
Formed: C-C in C#CC(C)=NO 392.5, C-H in CCC#N 430.4
ΔH = 829.1 - 822.9 = 6.2 kJ/mol

CC(C)(C)c1ccc2ccc(N)cc2n1 + methane, C -> Cc1ccc2ccc(N)cc2n1 + isobutane, CC(C)C
Broken: C-C in CC(C)(C)c1ccc2ccc(N)cc2n1 394.9, C-H in methane, C 438.0
Formed: C-C in Cc1ccc2ccc(N)cc2n1 413.0, C-H in isobutane, CC(C)C 404.9
ΔH = 832.9 - 817.9 = 15.0 kJ/mol